## Computed proton affinities of C=Cc1ccc2ccc(NC(C)=O)cc2n1 (gas phase, 298.15 K, machine-learned potential, ±0.03 eV)

ion formed: atom, proton affinity (eV)
- C=Cc1ccc2ccc(NC(C)=O)cc2[nH+]1: N, 10.250
- C=Cc1ccc2ccc(NC(C)=[OH+])cc2n1: O, 9.382